**Calculated enthalpies of homolysis (isolated molecules, 298.15 K, ±0.5 kcal/mol)**

**CN(C)c1ccc(P(C)C)[nH]1**

bond  radicals formed                   enthalpy of homolysis (kcal/mol)
C-N   [CH3] + C[N]c1ccc(P(C)C)[nH]1     60.4
C-P   C[P]c1ccc(N(C)C)[nH]1 + [CH3]     67.4
N-H   CN(C)C1=CC=C(P(C)C)[N]1 + [H]     76.1
C-H   [CH2]N(C)c1ccc(P(C)C)[nH]1 + [H]  91.1
C-P   CN(C)c1cc[c][nH]1 + C[P]C         94.3
C-H   [CH2]P(C)c1ccc(N(C)C)[nH]1 + [H]  97.4
C-N   C[N]C + CP(C)c1cc[c][nH]1         100.9
C-H   CN(C)c1c[c]c(P(C)C)[nH]1 + [H]    118.2
C-H   CN(C)c1[c]cc(P(C)C)[nH]1 + [H]    118.8

**CN(C)c1ccc[nH]1**

bond  radicals formed            enthalpy of homolysis (kcal/mol)
C-N   [CH3] + C[N]c1ccc[nH]1     59.9
N-H   CN(C)C1=CC=C[N]1 + [H]     76.4
C-H   [CH2]N(C)c1ccc[nH]1 + [H]  91.1
C-N   C[N]C + [c]1ccc[nH]1       100.8
C-H   CN(C)c1c[c]c[nH]1 + [H]    118.8
C-H   CN(C)c1cc[c][nH]1 + [H]    119.1
C-H   CN(C)c1[c]cc[nH]1 + [H]    119.4

**COC(=O)c1ccc(Br)[nH]1**

bond  radicals formed                  enthalpy of homolysis (kcal/mol)
C-Br  COC(=O)c1cc[c][nH]1 + [Br]       86.6
C-O   [CH3] + [O]C(=O)c1ccc(Br)[nH]1   89.7
N-H   COC(=O)C1=CC=C(Br)[N]1 + [H]     95.6
C-H   [CH2]OC(=O)c1ccc(Br)[nH]1 + [H]  99.2
C-O   C[O] + O=[C]c1ccc(Br)[nH]1       100.8
C-C   CO[C]=O + Brc1cc[c][nH]1         118.3
C-H   COC(=O)c1[c]cc(Br)[nH]1 + [H]    120.2
C-H   COC(=O)c1c[c]c(Br)[nH]1 + [H]    120.7

**COC(=O)c1ccc(C(C)(C)C)[nH]1**

bond  radicals formed                        enthalpy of homolysis (kcal/mol)
C-C   COC(=O)c1ccc([C](C)C)[nH]1 + [CH3]     73.8
C-O   [CH3] + CC(C)(C)c1ccc(C([O])=O)[nH]1   88.7
N-H   COC(=O)C1=CC=C(C(C)(C)C)[N]1 + [H]     97.2
C-H   [CH2]OC(=O)c1ccc(C(C)(C)C)[nH]1 + [H]  98.9
C-O   C[O] + CC(C)(C)c1ccc([C]=O)[nH]1       100.3
C-H   [CH2]C(C)(C)c1ccc(C(=O)OC)[nH]1 + [H]  102.1
C-C   COC(=O)c1cc[c][nH]1 + C[C](C)C         108.0
C-C   CO[C]=O + CC(C)(C)c1cc[c][nH]1         119.0
C-H   COC(=O)c1c[c]c(C(C)(C)C)[nH]1 + [H]    119.0
C-H   COC(=O)c1[c]cc(C(C)(C)C)[nH]1 + [H]    119.9

**COC(=O)c1ccc(CC(C)=O)[nH]1**

bond  radicals formed                       enthalpy of homolysis (kcal/mol)
C-C   [CH2]c1ccc(C(=O)OC)[nH]1 + C[C]=O     69.0
C-H   COC(=O)c1ccc([CH]C(C)=O)[nH]1 + [H]   76.0
C-C   COC(=O)c1ccc(C[C]=O)[nH]1 + [CH3]     85.6
C-O   [CH3] + CC(=O)Cc1ccc(C([O])=O)[nH]1   88.3
C-H   [CH2]C(=O)Cc1ccc(C(=O)OC)[nH]1 + [H]  96.2
N-H   COC(=O)C1=CC=C(CC(C)=O)[N]1 + [H]     97.8
C-H   [CH2]OC(=O)c1ccc(CC(C)=O)[nH]1 + [H]  98.9
C-O   C[O] + CC(=O)Cc1ccc([C]=O)[nH]1       100.0
C-C   COC(=O)c1cc[c][nH]1 + [CH2]C(C)=O     105.7
C-C   CO[C]=O + CC(=O)Cc1cc[c][nH]1         117.9
C-H   COC(=O)c1c[c]c(CC(C)=O)[nH]1 + [H]    119.3
C-H   COC(=O)c1[c]cc(CC(C)=O)[nH]1 + [H]    120.0

**COC(=O)c1ccc(CO)[nH]1**

bond  radicals formed                  enthalpy of homolysis (kcal/mol)
C-O   [CH2]c1ccc(C(=O)OC)[nH]1 + [OH]  79.0
C-H   COC(=O)c1ccc([CH]O)[nH]1 + [H]   82.6
C-O   [CH3] + [O]C(=O)c1ccc(CO)[nH]1   89.1
N-H   COC(=O)C1=CC=C(CO)[N]1 + [H]     98.7
C-H   [CH2]OC(=O)c1ccc(CO)[nH]1 + [H]  99.0
C-O   C[O] + O=[C]c1ccc(CO)[nH]1       100.6
O-H   COC(=O)c1ccc(C[O])[nH]1 + [H]    105.5
C-C   COC(=O)c1cc[c][nH]1 + [CH2]O     107.6
C-C   CO[C]=O + OCc1cc[c][nH]1         117.9
C-H   COC(=O)c1c[c]c(CO)[nH]1 + [H]    119.5
C-H   COC(=O)c1[c]cc(CO)[nH]1 + [H]    120.1

**COC(=O)c1ccc(Cl)[nH]1**

bond  radicals formed                  enthalpy of homolysis (kcal/mol)
C-O   [CH3] + [O]C(=O)c1ccc(Cl)[nH]1   89.7
N-H   COC(=O)C1=CC=C(Cl)[N]1 + [H]     94.9
C-H   [CH2]OC(=O)c1ccc(Cl)[nH]1 + [H]  99.2
C-O   C[O] + O=[C]c1ccc(Cl)[nH]1       100.8
C-Cl  COC(=O)c1cc[c][nH]1 + [Cl]       101.3
C-C   CO[C]=O + Clc1cc[c][nH]1         118.4
C-H   COC(=O)c1[c]cc(Cl)[nH]1 + [H]    120.3
C-H   COC(=O)c1c[c]c(Cl)[nH]1 + [H]    120.9

**COC(=O)c1ccc[nH]1**

bond  radicals formed              enthalpy of homolysis (kcal/mol)
C-O   [CH3] + [O]C(=O)c1ccc[nH]1   89.2
C-H   [CH2]OC(=O)c1ccc[nH]1 + [H]  99.1
C-O   C[O] + O=[C]c1ccc[nH]1       100.6
N-H   COC(=O)C1=CC=C[N]1 + [H]     100.6
C-C   CO[C]=O + [c]1ccc[nH]1       118.5
C-H   COC(=O)c1c[c]c[nH]1 + [H]    119.6
C-H   COC(=O)c1cc[c][nH]1 + [H]    119.9
C-H   COC(=O)c1[c]cc[nH]1 + [H]    120.1